Computed geometry (isolated molecules, Å, at the energy minimum)

C/C(CCl)=N/O, C3H6ClNO:

Rotational constants (GHz): 3.936, 2.039, 1.489

12
C/C(CCl)=N/O C3H6ClNO
H -0.07 0.59 -2.06
C 0.12 -0.36 -1.55
C 0.16 -0.15 -0.07
Cl -1.05 2.23 0.24
N 1.22 -0.53 0.54
H 1.06 -0.77 -1.90
C -1.01 0.48 0.60
H 2.01 -0.59 2.22
H -1.94 0.07 0.21
H -0.97 0.37 1.67
H -0.69 -1.04 -1.81
O 1.16 -0.27 1.92

C/C(CCl)=N\O, C3H6ClNO:

Rotational constants (GHz): 6.559, 1.476, 1.340

12
C/C(CCl)=N\O C3H6ClNO
H 1.96 -0.16 -0.26
H 0.98 0.35 -1.65
H 0.54 -1.60 2.52
H -0.71 2.00 -0.54
H 0.93 -1.32 -1.07
H -1.88 1.19 0.55
C -1.16 1.05 -0.24
N -0.27 -0.42 1.33
C -0.11 0.07 0.16
O 0.76 -1.32 1.63
Cl -2.05 0.46 -1.68
C 1.01 -0.28 -0.76

C/C(CN)=N/O, C3H8N2O:

Rotational constants (GHz): 3.934, 3.640, 2.113

14
C/C(CN)=N/O C3H8N2O
H -1.14 1.50 1.24
H 1.85 -2.31 0.55
H 0.33 1.28 2.22
H 0.34 2.32 0.78
H -2.00 -0.64 -0.75
C -0.05 1.40 1.21
H -0.52 1.14 -1.37
O 1.30 -1.73 0.01
C 0.33 0.23 0.36
N 1.03 -0.68 0.92
C -0.14 0.16 -1.08
H 0.71 -0.08 -1.71
N -1.19 -0.83 -1.32
H -0.84 -1.74 -1.04

C/C(CN)=N\O, C3H8N2O:

Rotational constants (GHz): 5.848, 2.567, 1.841

14
C/C(CN)=N\O C3H8N2O
N -0.53 1.14 0.28
H 0.31 -1.98 1.04
H -0.27 0.84 -2.36
C -0.15 -1.04 1.33
H -1.42 2.29 1.45
H 0.08 -1.35 -1.45
C 0.60 -0.46 -1.08
H 0.35 -0.65 2.21
H 1.61 -0.79 -0.83
C -0.07 -0.04 0.21
H 1.14 1.35 -1.80
H -1.19 -1.22 1.60
N 0.66 0.52 -2.14
O -1.12 1.38 1.54

C/C(CO)=N\O, C3H7NO2:

Rotational constants (GHz): 5.834, 2.673, 1.876

13
C/C(CO)=N\O C3H7NO2
H -1.13 -1.82 -0.11
H -0.11 -1.49 -1.52
O -0.35 -0.70 2.09
C -0.01 -0.02 0.01
H 1.19 0.77 -1.54
H 0.30 2.24 0.50
H -0.54 1.05 -1.73
O 0.43 2.33 -0.45
H 0.60 -2.06 0.00
C 0.28 1.05 -1.00
C -0.17 -1.43 -0.44
N -0.09 0.37 1.23
H -0.39 -0.27 2.95

C/C(COc1ccccc1)=N/O, C9H11NO2:

Rotational constants (GHz): 1.935, 0.550, 0.503

23
C/C(COc1ccccc1)=N/O C9H11NO2
H -3.24 -0.09 -0.07
O 1.21 0.93 -0.21
O 0.82 -0.52 3.46
H -1.05 -0.01 1.02
C -0.06 0.84 -0.71
H 1.68 -2.87 0.53
C -0.21 1.28 -2.02
H 0.66 1.05 1.79
C -2.56 0.73 -1.93
C 1.69 -1.83 0.20
C 1.36 -0.94 1.34
C -2.39 0.30 -0.62
H -3.53 0.69 -2.40
H -1.57 1.57 -3.64
C 1.39 0.56 1.15
H 0.98 -1.70 -0.62
N 1.09 -1.49 2.46
C -1.46 1.22 -2.63
H 2.38 0.93 1.42
H 0.62 -1.07 4.22
H 2.68 -1.59 -0.19
C -1.15 0.34 0.00
H 0.65 1.66 -2.55